# Bond dissociation enthalpy by substituent, calculated (isolated molecules, 298.15 K, machine-learned potential, ±0.5 kcal/mol)

| substituent | molecule | product | bond dissociation enthalpy (kcal/mol) |
| --- | --- | --- | --- |
| vinyl | C=Cc1cncc(C)c1 | C=Cc1[c]c(C)cnc1 + [H] | 111.5 |
| ethyl | CCc1cncc(C)c1 | CCc1[c]c(C)cnc1 + [H] | 111.5 |
| H | 3-methylpyridine (Cc1cccnc1) | Cc1[c]ccnc1 + [H] | 111.6 |
| methoxy | COc1cncc(C)c1 | COc1[c]c(C)cnc1 + [H] | 111.9 |
| acetamido | CC(=O)Nc1cncc(C)c1 | CC(=O)Nc1[c]c(C)cnc1 + [H] | 112.8 |
| hydroxy | Cc1cncc(O)c1 | Cc1[c]c(O)cnc1 + [H] | 113.0 |
| carboxy | Cc1cncc(C(=O)O)c1 | Cc1[c]c(C(=O)O)cnc1 + [H] | 113.3 |
| fluoro | Cc1cncc(F)c1 | Cc1[c]c(F)cnc1 + [H] | 114.4 |